**Bond strengths (computed, gas phase, 298.15 K, from a machine-learned potential, ±0.5 kcal/mol)**

**CC(CC#N)CCO**

| bond | radicals formed | bond dissociation enthalpy (kcal/mol) |
| --- | --- | --- |
| C-C | [CH2]C(C)CCO + [C]#N | 122.7 |
| O-H | CC(CC#N)CC[O] + hydrogen atom ([H]) | 105.6 |
| C-H | [CH2]C(CC#N)CCO + hydrogen atom ([H]) | 102.5 |
| C-H | CC([CH]CO)CC#N + hydrogen atom ([H]) | 99.9 |
| C-H | C[C](CC#N)CCO + hydrogen atom ([H]) | 97.9 |
| C-H | CC(CC#N)C[CH]O + hydrogen atom ([H]) | 94.8 |
| C-O | [CH2]CC(C)CC#N + hydroxyl radical ([OH]) | 94.3 |
| C-H | CC([CH]C#N)CCO + hydrogen atom ([H]) | 93.6 |
| C-C | C[CH]CC#N + [CH2]CO | 90.4 |
| C-C | methyl radical ([CH3]) + N#CC[CH]CCO | 89.2 |
| C-C | [CH2]C(C)CC#N + [CH2]O | 87.5 |
| C-C | C[CH]CCO + [CH2]C#N | 83.1 |

**CC(CC#N)CN(C)C**

| bond | radicals formed | bond dissociation enthalpy (kcal/mol) |
| --- | --- | --- |
| C-C | [CH2]C(C)CN(C)C + [C]#N | 122.9 |
| C-H | [CH2]C(CC#N)CN(C)C + hydrogen atom ([H]) | 102.5 |
| C-H | C[C](CC#N)CN(C)C + hydrogen atom ([H]) | 97.9 |
| C-H | CC([CH]C#N)CN(C)C + hydrogen atom ([H]) | 93.6 |
| C-H | [CH2]N(C)CC(C)CC#N + hydrogen atom ([H]) | 93.0 |
| C-H | CC([CH]N(C)C)CC#N + hydrogen atom ([H]) | 92.6 |
| C-C | methyl radical ([CH3]) + CN(C)C[CH]CC#N | 90.5 |
| C-C | C[CH]CN(C)C + [CH2]C#N | 83.5 |
| C-C | C[CH]CC#N + [CH2]N(C)C | 82.5 |
| C-N | [CH2]C(C)CC#N + C[N]C | 80.9 |
| C-N | C[N]CC(C)CC#N + methyl radical ([CH3]) | 77.7 |

**CC(CC#N)C[N+](=O)[O-]**

| bond | radicals formed | bond dissociation enthalpy (kcal/mol) |
| --- | --- | --- |
| C-C | [CH2]C(C)C[N+](=O)[O-] + [C]#N | 120.4 |
| C-H | [CH2]C(CC#N)C[N+](=O)[O-] + hydrogen atom ([H]) | 102.6 |
| C-H | CC([CH][N+](=O)[O-])CC#N + hydrogen atom ([H]) | 98.5 |
| C-H | C[C](CC#N)C[N+](=O)[O-] + hydrogen atom ([H]) | 97.1 |
| C-H | CC([CH]C#N)C[N+](=O)[O-] + hydrogen atom ([H]) | 94.0 |
| C-C | methyl radical ([CH3]) + N#CC[CH]C[N+](=O)[O-] | 90.2 |
| C-C | C[CH]CC#N + [CH2][N+](=O)[O-] | 89.7 |
| C-C | C[CH]C[N+](=O)[O-] + [CH2]C#N | 81.2 |
| C-N | [CH2]C(C)CC#N + O=[N+][O-] | 61.1 |

**CC(CC=O)CC(N)=O**

| bond | radicals formed | bond dissociation enthalpy (kcal/mol) |
| --- | --- | --- |
| N-H | CC(CC=O)CC([NH])=O + hydrogen atom ([H]) | 113.3 |
| C-H | [CH2]C(CC=O)CC(N)=O + hydrogen atom ([H]) | 101.8 |
| C-N | CC(C[C]=O)CC=O + amino radical ([NH2]) | 99.8 |
| C-H | C[C](CC=O)CC(N)=O + hydrogen atom ([H]) | 96.2 |
| C-H | CC([CH]C(N)=O)CC=O + hydrogen atom ([H]) | 95.1 |
| C-H | CC([CH]C=O)CC(N)=O + hydrogen atom ([H]) | 91.4 |
| C-H | CC(C[C]=O)CC(N)=O + hydrogen atom ([H]) | 89.6 |
| C-C | [CH2]C(C)CC=O + N[C]=O | 88.6 |
| C-C | methyl radical ([CH3]) + NC(=O)C[CH]CC=O | 87.6 |
| C-C | C[CH]CC=O + [CH2]C(N)=O | 86.0 |
| C-C | [CH2]C(C)CC(N)=O + formyl radical ([CH]=O) | 84.9 |
| C-C | C[CH]CC(N)=O + [CH2]C=O | 82.4 |

**CC(CCN)CC(=O)O**

| bond | radicals formed | bond dissociation enthalpy (kcal/mol) |
| --- | --- | --- |
| C-O | CC(C[C]=O)CCN + hydroxyl radical ([OH]) | 109.7 |
| O-H | CC(CCN)CC([O])=O + hydrogen atom ([H]) | 109.6 |
| C-H | [CH2]C(CCN)CC(=O)O + hydrogen atom ([H]) | 101.9 |
| N-H | CC(CC[NH])CC(=O)O + hydrogen atom ([H]) | 100.4 |
| C-H | CC([CH]CN)CC(=O)O + hydrogen atom ([H]) | 99.3 |
| C-H | C[C](CCN)CC(=O)O + hydrogen atom ([H]) | 95.1 |
| C-C | [CH2]C(C)CCN + O=[C]O | 94.2 |
| C-H | CC([CH]C(=O)O)CCN + hydrogen atom ([H]) | 92.8 |
| C-H | CC(C[CH]N)CC(=O)O + hydrogen atom ([H]) | 91.2 |
| C-C | C[CH]CC(=O)O + [CH2]CN | 88.7 |
| C-C | methyl radical ([CH3]) + NCC[CH]CC(=O)O | 87.5 |
| C-N | [CH2]CC(C)CC(=O)O + amino radical ([NH2]) | 85.5 |
| C-C | C[CH]CCN + [CH2]C(=O)O | 85.0 |
| C-C | [CH2]C(C)CC(=O)O + [CH2]N | 82.7 |

**CC(CCN)CC(N)=O**

| bond | radicals formed | bond dissociation enthalpy (kcal/mol) |
| --- | --- | --- |
| N-H | CC(CCN)CC([NH])=O + hydrogen atom ([H]) | 112.5 |
| C-H | [CH2]C(CCN)CC(N)=O + hydrogen atom ([H]) | 101.5 |
| C-H | CC([CH]CN)CC(N)=O + hydrogen atom ([H]) | 99.4 |
| C-N | CC(C[C]=O)CCN + amino radical ([NH2]) | 99.3 |
| N-H | CC(CC[NH])CC(N)=O + hydrogen atom ([H]) | 98.5 |
| C-H | CC([CH]C(N)=O)CCN + hydrogen atom ([H]) | 95.5 |
| C-H | C[C](CCN)CC(N)=O + hydrogen atom ([H]) | 94.1 |
| C-H | CC(C[CH]N)CC(N)=O + hydrogen atom ([H]) | 90.6 |
| C-C | [CH2]C(C)CCN + N[C]=O | 89.0 |
| C-C | C[CH]CC(N)=O + [CH2]CN | 89.0 |
| C-C | methyl radical ([CH3]) + NCC[CH]CC(N)=O | 86.2 |
| C-N | [CH2]CC(C)CC(N)=O + amino radical ([NH2]) | 86.0 |
| C-C | C[CH]CCN + [CH2]C(N)=O | 85.8 |
| C-C | [CH2]C(C)CC(N)=O + [CH2]N | 83.1 |

**CC(CCN)CCO**

| bond | radicals formed | bond dissociation enthalpy (kcal/mol) |
| --- | --- | --- |
| O-H | CC(CCN)CC[O] + hydrogen atom ([H]) | 107.2 |
| C-H | [CH2]C(CCN)CCO + hydrogen atom ([H]) | 103.3 |
| N-H | CC(CC[NH])CCO + hydrogen atom ([H]) | 102.3 |
| C-H | CC([CH]CN)CCO + hydrogen atom ([H]) | 100.8 |
| C-H | CC([CH]CO)CCN + hydrogen atom ([H]) | 98.6 |
| C-O | [CH2]CC(C)CCN + hydroxyl radical ([OH]) | 96.0 |
| C-H | CC(C[CH]O)CCN + hydrogen atom ([H]) | 94.8 |
| C-H | C[C](CCN)CCO + hydrogen atom ([H]) | 94.2 |
| C-H | CC(C[CH]N)CCO + hydrogen atom ([H]) | 93.8 |
| C-C | C[CH]CCO + [CH2]CN | 88.9 |
| C-C | C[CH]CCN + [CH2]CO | 88.9 |
| C-C | [CH2]C(C)CCN + [CH2]O | 88.1 |
| C-N | [CH2]CC(C)CCO + amino radical ([NH2]) | 86.9 |
| C-C | methyl radical ([CH3]) + NCC[CH]CCO | 84.9 |
| C-C | [CH2]C(C)CCO + [CH2]N | 83.3 |

**CC(CCN)CN(C)C**

| bond | radicals formed | bond dissociation enthalpy (kcal/mol) |
| --- | --- | --- |
| C-H | [CH2]C(CCN)CN(C)C + hydrogen atom ([H]) | 101.5 |
| N-H | CC(CC[NH])CN(C)C + hydrogen atom ([H]) | 99.2 |
| C-H | CC([CH]CN)CN(C)C + hydrogen atom ([H]) | 98.6 |
| C-H | C[C](CCN)CN(C)C + hydrogen atom ([H]) | 95.6 |
| C-H | [CH2]N(C)CC(C)CCN + hydrogen atom ([H]) | 92.5 |
| C-H | CC([CH]N(C)C)CCN + hydrogen atom ([H]) | 92.2 |
| C-H | CC(C[CH]N)CN(C)C + hydrogen atom ([H]) | 91.7 |
| C-C | C[CH]CN(C)C + [CH2]CN | 87.7 |
| C-C | methyl radical ([CH3]) + CN(C)C[CH]CCN | 87.6 |
| C-N | [CH2]CC(C)CN(C)C + amino radical ([NH2]) | 85.2 |
| C-C | [CH2]C(C)CN(C)C + [CH2]N | 81.9 |
| C-N | [CH2]C(C)CCN + C[N]C | 79.9 |
| C-C | C[CH]CCN + [CH2]N(C)C | 79.4 |
| C-N | C[N]CC(C)CCN + methyl radical ([CH3]) | 78.2 |